Calculated positions (Å), relaxed molecules. Atoms in the order of the SMILES, hydrogens last

**C=C(C)/C=C(/O)Cc1ccc(OC)cc1**

atom	x (Å)	y (Å)	z (Å)
C1	2.915	2.005	2.208
C2	3.209	1.760	0.924
C3	4.564	1.251	0.519
C4	2.277	1.997	-0.183
C5	0.969	1.703	-0.212
O6	0.254	2.077	-1.318
C7	0.180	0.995	0.853
C8	-0.713	-0.073	0.269
C9	-2.095	0.041	0.290
C10	-2.921	-0.943	-0.263
C11	-2.345	-2.061	-0.853
O12	-3.043	-3.079	-1.419
C13	-4.453	-2.976	-1.400
C14	-0.952	-2.186	-0.890
C15	-0.153	-1.205	-0.339
H16	3.635	1.804	2.990
H17	1.967	2.433	2.501
H18	5.221	1.142	1.379
H19	4.480	0.287	0.015
H20	5.030	1.939	-0.187
H21	2.690	2.433	-1.086
H22	-0.554	1.553	-1.347
H23	0.874	0.564	1.573
H24	-0.435	1.721	1.390
H25	-2.551	0.906	0.755
H26	-3.992	-0.820	-0.221
H27	-4.832	-2.949	-0.377
H28	-4.792	-2.088	-1.936
H29	-4.825	-3.864	-1.900
H30	-0.526	-3.062	-1.357
H31	0.924	-1.307	-0.379

C4=C5 E: C2 and O6 on opposite sides

**CN(C=O)C[SiH3]**

atom	x (Å)	y (Å)	z (Å)
C1	-1.013	1.252	-0.692
N2	-0.142	0.678	0.304
C3	0.839	1.392	0.900
O4	1.610	0.950	1.731
C5	-0.318	-0.724	0.662
Si6	0.622	-1.875	-0.501
H7	-0.936	0.712	-1.637
H8	-2.053	1.221	-0.361
H9	-0.731	2.288	-0.860
H10	0.869	2.436	0.553
H11	0.059	-0.856	1.676
H12	-1.385	-0.953	0.666
H13	2.060	-1.567	-0.446
H14	0.139	-1.675	-1.883
H15	0.381	-3.278	-0.110

**Cc1ccc(/C=C/C(=O)OCCN)cc1**

atom	x (Å)	y (Å)	z (Å)
C1	1.704	2.873	-4.816
C2	1.204	1.940	-3.752
C3	1.110	2.352	-2.421
C4	0.626	1.504	-1.437
C5	0.218	0.203	-1.754
C6	-0.286	-0.739	-0.759
C7	-0.418	-0.525	0.557
C8	-0.937	-1.599	1.423
O9	-1.284	-2.696	1.061
O10	-0.976	-1.198	2.709
C11	-1.442	-2.191	3.639
C12	-1.414	-1.555	5.002
N13	-0.040	-1.237	5.375
C14	0.313	-0.209	-3.085
C15	0.799	0.644	-4.067
H16	2.346	3.642	-4.393
H17	2.269	2.333	-5.576
H18	0.872	3.371	-5.315
H19	1.424	3.353	-2.153
H20	0.569	1.856	-0.416
H21	-0.580	-1.717	-1.125
H22	-0.156	0.407	1.034
H23	-0.780	-3.054	3.593
H24	-2.447	-2.499	3.356
H25	-1.808	-2.280	5.715
H26	-2.087	-0.691	5.001
H27	-0.009	-0.832	6.300
H28	0.331	-0.545	4.737
H29	0.006	-1.213	-3.349
H30	0.868	0.299	-5.090

C6=C7 E: C5 and C8 on opposite sides